## Bond lengths and angles of N[C@](B(O)O)([C@@H](O)Oc1ccc2c(c1)CCN2)[C@H](O)c1cnno1 (calculated, isolated molecules, atoms numbered as in the SMILES, hydrogens last)

bond: length (Å)
N1-C2: 1.472
C2-B3: 1.604
B3-O4: 1.359
B3-O5: 1.358
C2-C6: 1.534
C6-O7: 1.404
C6-O8: 1.410
O8-C9: 1.389
C9:C10: 1.389
C10:C11: 1.393
C11:C12: 1.388
C12:C13: 1.394
C13:C14: 1.385
C13-C15: 1.507
C15-C16: 1.536
C16-N17: 1.472
C2-C18: 1.556
C18-O19: 1.403
C18-C20: 1.498
C20:C21: 1.355
C21:N22: 1.376
N22:N23: 1.252
N23:O24: 1.439
C14:C9: 1.394
O24:C20: 1.332
N17-C12: 1.403

angle: value (degrees)
N1-C2-B3: 114.1
N1-C2-C6: 106.1
N1-C2-C18: 106.0
B3-C2-C6: 112.2
B3-C2-C18: 110.6
C6-C2-C18: 107.4
C2-B3-O4: 123.1
C2-B3-O5: 117.0
O4-B3-O5: 119.8
C2-C6-O7: 111.9
C2-C6-O8: 107.5
O7-C6-O8: 111.5
C6-O8-C9: 117.7
O8-C9-C10: 115.8